## Reaction energies, calculated (gas phase, 298.15 K, ±3 kJ/mol)

{"reaction": "CCc1csc([N+](=O)[O-])c1C=O + water (O) -> CCc1cscc1C=O + nitric acid (O[N+](=O)[O-])", "heat_of_reaction_kj_per_mol": 91.5}
{"reaction": "CCc1cscc1C(O)OC -> CCc1cscc1C=O + methanol (CO)", "heat_of_reaction_kj_per_mol": 32.9}
{"reaction": "CCc1cscc1C=NO + water (O) -> CCc1cscc1C=O + hydroxylamine (NO)", "heat_of_reaction_kj_per_mol": 50.8}
{"reaction": "ethane (CC) + Cc1cscc1C=O -> CCc1cscc1C=O + methane (C)", "heat_of_reaction_kj_per_mol": -10.2}